Molecules relaxed and distorted: calculated positions (nm); atoms in the order of the SMILES, hydrogens last

O=C(Cc1ccccc1)[C@H](O)C(F)F:

Relaxed:
atom x y z
O1 -0.0199 -0.2222 -0.1741
C2 0.0062 -0.1088 -0.1404
C3 0.1201 -0.0754 -0.0474
C4 0.0661 -0.0287 0.0858
C5 0.0736 0.1051 0.1237
C6 0.0210 0.1468 0.2456
C7 -0.0397 0.0550 0.3304
C8 -0.0477 -0.0787 0.2931
C9 0.0047 -0.1203 0.1713
C10 -0.0849 0.0035 -0.1905
O11 -0.1907 -0.0499 -0.2642
C12 -0.0097 0.1014 -0.2795
F13 0.0692 0.1834 -0.2048
F14 0.0719 0.0346 -0.3648
H15 0.1797 -0.1657 -0.0359
H16 0.1816 0.0026 -0.0922
H17 0.1204 0.1767 0.0576
H18 0.0277 0.2509 0.2741
H19 -0.0806 0.0874 0.4251
H20 -0.0946 -0.1506 0.3588
H21 -0.0018 -0.2243 0.1421
H22 -0.1222 0.0596 -0.1044
H23 -0.1721 -0.1446 -0.2714
H24 -0.0783 0.1622 -0.3379

20.9 kJ/mol higher:
atom x y z
O1 -0.0187 -0.2224 -0.1766
C2 0.0068 -0.1106 -0.1421
C3 0.1195 -0.0749 -0.0451
C4 0.0686 -0.0301 0.0854
C5 0.0755 0.1072 0.1233
C6 0.0240 0.1489 0.2457
C7 -0.0393 0.0562 0.3309
C8 -0.0480 -0.0763 0.2931
C9 0.0048 -0.1197 0.1729
C10 -0.0849 0.0032 -0.1928
O11 -0.1901 -0.0504 -0.2651
C12 -0.0122 0.1004 -0.2798
F13 0.0687 0.1838 -0.2080
F14 0.0750 0.0358 -0.3639
H15 0.1801 -0.1647 -0.0347
H16 0.1793 0.0004 -0.0896
H17 0.1198 0.1762 0.0544
H18 0.0293 0.2485 0.2762
H19 -0.0796 0.0880 0.4279
H20 -0.0953 -0.1506 0.3613
H21 -0.0032 -0.2244 0.1427
H22 -0.1214 0.0578 -0.1031
H23 -0.1719 -0.1461 -0.2729
H24 -0.0832 0.1641 -0.3368

CCCOC(=O)CCC#N:

269.8 kJ/mol higher:
atom x y z
C1 -0.1060 0.0719 0.2864
C2 0.0286 0.1298 0.2634
C3 0.0448 0.1464 0.1091
O4 0.0178 0.0235 0.0453
C5 0.0346 0.0126 -0.0812
O6 0.0717 0.1110 -0.1497
C7 0.0025 -0.1273 -0.1469
C8 0.0224 -0.1131 -0.3051
C9 0.0128 -0.2523 -0.3507
N10 -0.0052 -0.3664 -0.3919
H11 -0.1444 -0.0152 0.2481
H12 -0.2008 0.1538 0.2619
H13 -0.1302 0.0705 0.3989
H14 0.0498 0.2165 0.2963
H15 0.0957 0.0556 0.2937
H16 -0.0415 0.2097 0.0677
H17 0.1386 0.1909 0.0876
H18 -0.0764 -0.1739 -0.1077
H19 0.0853 -0.1852 -0.1022
H20 0.1286 -0.0869 -0.3236
H21 -0.0482 -0.0472 -0.3365

Relaxed:
atom x y z
C1 -0.1156 0.0766 0.2918
C2 0.0244 0.1230 0.2545
C3 0.0415 0.1433 0.1060
O4 0.0251 0.0149 0.0423
C5 0.0341 0.0159 -0.0910
O6 0.0540 0.1148 -0.1569
C7 0.0162 -0.1226 -0.1475
C8 0.0281 -0.1210 -0.2994
C9 0.0100 -0.2549 -0.3551
N10 -0.0049 -0.3619 -0.3964
H11 -0.1381 -0.0195 0.2462
H12 -0.1905 0.1484 0.2581
H13 -0.1258 0.0660 0.3997
H14 0.0468 0.2181 0.3031
H15 0.0987 0.0511 0.2892
H16 -0.0331 0.2117 0.0656
H17 0.1402 0.1819 0.0806
H18 -0.0812 -0.1604 -0.1161
H19 0.0907 -0.1883 -0.1028
H20 0.1257 -0.0831 -0.3293
H21 -0.0461 -0.0541 -0.3426

C=C[C@H](OC/C=C\COC)OC(F)(F)F:

777.8 kJ/mol higher:
atom x y z
C1 0.1647 0.2315 0.1500
C2 0.1276 0.1182 0.2126
C3 0.0657 0.0055 0.1462
O4 -0.0481 -0.0239 0.2176
C5 -0.1675 -0.0952 0.1335
C6 -0.2599 0.0157 0.0674
C7 -0.2443 0.0402 -0.0504
C8 -0.1464 -0.0316 -0.1578
O9 -0.0222 0.0616 -0.1719
C10 0.0301 0.0185 -0.3031
O11 0.1648 -0.1207 0.1444
C12 0.1937 -0.1457 0.0231
F13 0.2992 -0.2423 0.0493
F14 0.2523 -0.0703 -0.0267
F15 0.1022 -0.1919 -0.0491
H16 0.2345 0.3212 0.2030
H17 0.1366 0.2346 0.0513
H18 0.1547 0.0976 0.3158
H19 0.0413 0.0360 0.0460
H20 -0.0976 -0.1773 0.0836
H21 -0.2119 -0.1375 0.2153
H22 -0.2970 0.0709 0.1353
H23 -0.2868 0.1334 -0.0825
H24 -0.1391 -0.1281 -0.1155
H25 -0.2017 -0.0468 -0.2387
H26 -0.0356 0.0160 -0.3935
H27 0.1127 0.0812 -0.3219
H28 0.0507 -0.1086 -0.2917

Relaxed:
atom x y z
C1 0.1716 0.2276 0.1502
C2 0.1378 0.1163 0.2146
C3 0.0630 0.0066 0.1473
O4 -0.0482 -0.0251 0.2222
C5 -0.1520 -0.0890 0.1463
C6 -0.2345 0.0158 0.0782
C7 -0.2352 0.0446 -0.0522
C8 -0.1558 -0.0243 -0.1584
O9 -0.0404 0.0544 -0.1835
C10 0.0295 0.0088 -0.2976
O11 0.1483 -0.1129 0.1459
C12 0.1983 -0.1493 0.0283
F13 0.2856 -0.2469 0.0474
F14 0.2600 -0.0499 -0.0365
F15 0.1039 -0.1957 -0.0560
H16 0.2255 0.3069 0.1997
H17 0.1458 0.2417 0.0461
H18 0.1623 0.0998 0.3187
H19 0.0381 0.0323 0.0441
H20 -0.1087 -0.1609 0.0770
H21 -0.2112 -0.1434 0.2194
H22 -0.2932 0.0777 0.1449
H23 -0.2945 0.1290 -0.0856
H24 -0.1261 -0.1254 -0.1290
H25 -0.2153 -0.0325 -0.2500
H26 -0.0320 0.0195 -0.3875
H27 0.1186 0.0701 -0.3073
H28 0.0588 -0.0958 -0.2868

CP(C)/C=N\C(=O)CCC(=O)O:

Relaxed:
atom x y z
C1 0.2839 0.0154 -0.0484
P2 0.1399 0.0964 -0.1291
C3 0.2134 0.1383 -0.2919
C4 0.0489 -0.0554 -0.1800
N5 -0.0339 -0.1189 -0.1071
C6 -0.0594 -0.0752 0.0241
O7 0.0159 -0.0985 0.1159
C8 -0.1915 -0.0043 0.0399
C9 -0.2171 0.0337 0.1841
C10 -0.2421 -0.0874 0.2697
O11 -0.2768 -0.1952 0.2293
O12 -0.2254 -0.0604 0.4006
H13 0.3294 -0.0602 -0.1124
H14 0.3579 0.0921 -0.0256
H15 0.2505 -0.0307 0.0443
H16 0.2853 0.2189 -0.2785
H17 0.1357 0.1737 -0.3594
H18 0.2643 0.0531 -0.3372
H19 0.0649 -0.0939 -0.2810
H20 -0.2698 -0.0700 0.0018
H21 -0.1893 0.0841 -0.0241
H22 -0.1337 0.0895 0.2261
H23 -0.3057 0.0969 0.1917
H24 -0.2452 -0.1422 0.4477

220.9 kJ/mol higher:
atom x y z
C1 0.2767 0.0138 -0.0456
P2 0.1425 0.0934 -0.1265
C3 0.2104 0.1404 -0.2896
C4 0.0501 -0.0548 -0.1772
N5 -0.0401 -0.1255 -0.1036
C6 -0.0595 -0.0773 0.0266
O7 0.0104 -0.0970 0.1187
C8 -0.1834 0.0024 0.0389
C9 -0.2258 0.0322 0.1785
C10 -0.2416 -0.0872 0.2684
O11 -0.2743 -0.1871 0.2223
O12 -0.2267 -0.0619 0.3969
H13 0.3309 -0.0583 -0.1138
H14 0.3606 0.0890 -0.0273
H15 0.2548 -0.0299 0.0421
H16 0.2879 0.2272 -0.2770
H17 0.1355 0.1678 -0.3488
H18 0.2650 0.0555 -0.3367
H19 0.0737 -0.0915 -0.2869
H20 -0.2702 -0.0717 0.0070
H21 -0.1860 0.0807 -0.0312
H22 -0.1294 0.0872 0.2212
H23 -0.3073 0.1023 0.1929
H24 -0.2433 -0.1360 0.4362

CS(=O)(=O)[C@H]1CC[C@@H](CN)C1:

Relaxed:
atom x y z
C1 -0.2032 -0.0454 -0.2544
S2 -0.0603 0.0567 -0.2338
O3 0.0094 0.0604 -0.3592
O4 -0.1019 0.1797 -0.1725
C5 0.0400 -0.0333 -0.1174
C6 0.1670 0.0499 -0.0869
C7 0.1474 0.0982 0.0567
C8 0.0723 -0.0167 0.1234
C9 0.0112 0.0187 0.2573
N10 -0.0624 -0.0953 0.3121
C11 -0.0313 -0.0552 0.0174
H12 -0.2658 0.0060 -0.3269
H13 -0.2553 -0.0551 -0.1596
H14 -0.1724 -0.1422 -0.2931
H15 0.0645 -0.1265 -0.1682
H16 0.2538 -0.0156 -0.0936
H17 0.1818 0.1307 -0.1582
H18 0.0841 0.1872 0.0571
H19 0.2414 0.1226 0.1060
H20 0.1418 -0.1005 0.1372
H21 0.0900 0.0558 0.3242
H22 -0.0596 0.1005 0.2428
H23 -0.1101 -0.0689 0.3971
H24 0.0022 -0.1691 0.3372
H25 -0.1159 0.0133 0.0264
H26 -0.0690 -0.1564 0.0291

734.8 kJ/mol higher:
atom x y z
C1 -0.2058 -0.0547 -0.2636
S2 -0.0609 0.0612 -0.2328
O3 0.0121 0.0699 -0.3567
O4 -0.0923 0.1723 -0.1729
C5 0.0430 -0.0434 -0.1157
C6 0.1581 0.0612 -0.0782
C7 0.1431 0.0960 0.0416
C8 0.0942 0.0029 0.1263
C9 0.0229 0.0142 0.2449
N10 -0.0513 -0.0906 0.3155
C11 -0.0300 -0.0682 0.0230
H12 -0.2756 0.0022 -0.3218
H13 -0.2403 -0.0593 -0.1544
H14 -0.1804 -0.1412 -0.2933
H15 0.0651 -0.1317 -0.1749
H16 0.2458 -0.0212 -0.0857
H17 0.1874 0.1300 -0.1665
H18 0.0833 0.1777 0.0699
H19 0.2442 0.1195 0.1033
H20 0.1381 -0.0998 0.1336
H21 0.0984 0.0564 0.3338
H22 -0.0759 0.1015 0.2377
H23 -0.1131 -0.0666 0.3955
H24 0.0053 -0.1666 0.3358
H25 -0.1042 0.0209 0.0242
H26 -0.0729 -0.1611 0.0506

O=C(/C=C/B(O)O)COC(F)(F)F:

Relaxed:
atom x y z
O1 0.0443 0.0952 0.2310
C2 -0.0025 0.0657 0.1232
C3 0.0654 -0.0250 0.0272
C4 0.1856 -0.0772 0.0555
B5 0.2651 -0.1730 -0.0396
O6 0.2194 -0.2164 -0.1606
O7 0.3873 -0.2146 0.0022
C8 -0.1366 0.1269 0.0869
O9 -0.1815 0.0764 -0.0393
C10 -0.2985 0.1262 -0.0816
F11 -0.2942 0.2587 -0.0983
F12 -0.3275 0.0704 -0.1976
F13 -0.3983 0.1013 0.0035
H14 0.0132 -0.0455 -0.0653
H15 0.2292 -0.0497 0.1511
H16 0.1324 -0.1839 -0.1838
H17 0.4294 -0.2728 -0.0615
H18 -0.2080 0.1023 0.1652
H19 -0.1244 0.2351 0.0819

111.6 kJ/mol higher:
atom x y z
O1 0.0387 0.0917 0.2181
C2 -0.0025 0.0657 0.1232
C3 0.0654 -0.0250 0.0272
C4 0.1856 -0.0772 0.0555
B5 0.2651 -0.1730 -0.0396
O6 0.2194 -0.2164 -0.1606
O7 0.3873 -0.2146 0.0022
C8 -0.1366 0.1269 0.0869
O9 -0.1815 0.0764 -0.0393
C10 -0.2985 0.1262 -0.0816
F11 -0.2942 0.2587 -0.0983
F12 -0.3275 0.0704 -0.1976
F13 -0.3983 0.1013 0.0035
H14 0.0132 -0.0455 -0.0653
H15 0.2292 -0.0497 0.1511
H16 0.1324 -0.1839 -0.1838
H17 0.4294 -0.2728 -0.0615
H18 -0.2080 0.1023 0.1652
H19 -0.1244 0.2351 0.0819